Computed deprotonation enthalpies of COC(=O)C(N)C(=O)OCN (gas phase, 298.15 K, ±0.5 kcal/mol):

ion formed	atom	deprotonation enthalpy (kcal/mol)
COC(=O)[C-](N)C(=O)OCN	C	347.0
COC(=O)C([NH-])C(=O)OCN	N	381.2